# Conformers, calculated (isolated molecules, atoms numbered as in the SMILES, hydrogens last, ±0.1 kcal/mol)

## CC(=O)c1cnc([N+](=O)[O-])c(NO)c1Cl

| conformer | shape | energy above the lowest (kcal/mol) |
| --- | --- | --- |
| 1 | C1-C2-C4-C5 140°; N6-C7-N8-O9 128°; C7-C11-N12-O13 -42°; C11-N12-O13-H21 108°; hydrogen bond O13-H···O9 2.20 Å | 0.00 |
| 2 | C1-C2-C4-C5 36°; N6-C7-N8-O9 128°; C7-C11-N12-O13 -41°; C11-N12-O13-H21 110°; hydrogen bond O13-H···O9 2.24 Å | 0.06 |
| 3 | C1-C2-C4-C5 -139°; N6-C7-N8-O9 -148°; C7-C11-N12-O13 117°; C11-N12-O13-H21 116°; hydrogen bond N12-H···O9 1.95 Å | 0.44 |
| 4 | C1-C2-C4-C5 139°; N6-C7-N8-O9 32°; C7-C11-N12-O13 114°; C11-N12-O13-H21 117°; hydrogen bond N12-H···O10 1.95 Å | 0.92 |

## C#C/C=C/[C@@H]1C[C@H]1OC(C)=O

| conformer | shape | energy above the lowest (kcal/mol) |
| --- | --- | --- |
| 1 | C3-C4-C5-C6 -18°; C6-C7-O8-C9 154°; C7-O8-C9-C10 -180° | 0.00 |
| 2 | C3-C4-C5-C6 107°; C6-C7-O8-C9 161°; C7-O8-C9-C10 -179° | 0.19 |
| 3 | C3-C4-C5-C6 -18°; C6-C7-O8-C9 -92°; C7-O8-C9-C10 177° | 0.58 |
| 4 | C3-C4-C5-C6 92°; C6-C7-O8-C9 -92°; C7-O8-C9-C10 179° | 1.04 |
| 5 | C3-C4-C5-C6 97°; C6-C7-O8-C9 38°; C7-O8-C9-C10 -178° | 3.98 |

## C#C/C=C\[C@@H]1C[C@H]1OC(C)=O

| conformer | shape | energy above the lowest (kcal/mol) |
| --- | --- | --- |
| 1 | C3-C4-C5-C6 -145°; C6-C7-O8-C9 -91°; C7-O8-C9-C10 -180° | 0.00 |
| 2 | C3-C4-C5-C6 -38°; C6-C7-O8-C9 153°; C7-O8-C9-C10 180° | 1.21 |
| 3 | C3-C4-C5-C6 33°; C6-C7-O8-C9 159°; C7-O8-C9-C10 -180° | 1.53 |
| 4 | C3-C4-C5-C6 37°; C6-C7-O8-C9 -95°; C7-O8-C9-C10 179° | 1.82 |
| 5 | C3-C4-C5-C6 114°; C6-C7-O8-C9 -93°; C7-O8-C9-C10 -180° | 1.99 |

## NC(=O)C[C@@H](O)[C@H](O)c1ccc(F)cc1

| conformer | shape | energy above the lowest (kcal/mol) |
| --- | --- | --- |
| 1 | H16-N1-C2-O3 4°; N1-C2-C4-C5 -142°; C2-C4-C5-O6 -61°; C4-C5-O6-H21 45°; C4-C5-C7-O8 -178°; hydrogen bond O6-H···O3 1.91 Å; hydrogen bond O8-H···O6 2.14 Å | 0.00 |
| 2 | H16-N1-C2-O3 8°; N1-C2-C4-C5 64°; C2-C4-C5-O6 -68°; C4-C5-O6-H21 166°; C4-C5-C7-O8 -172°; hydrogen bond N1-H···O6 2.11 Å; hydrogen bond O6-H···O8 2.10 Å | 0.46 |
| 3 | H16-N1-C2-O3 -4°; N1-C2-C4-C5 150°; C2-C4-C5-O6 59°; C4-C5-O6-H21 -48°; C4-C5-C7-O8 -68°; hydrogen bond O6-H···O3 1.87 Å; hydrogen bond O8-H···O6 2.08 Å | 1.87 |
| 4 | H16-N1-C2-O3 174°; N1-C2-C4-C5 -34°; C2-C4-C5-O6 70°; C4-C5-O6-H21 168°; C4-C5-C7-O8 -173°; hydrogen bond N1-H···O6 2.02 Å; hydrogen bond O6-H···O8 2.11 Å | 2.15 |

## COC(=O)C/C=C\Cl

| conformer | shape | energy above the lowest (kcal/mol) |
| --- | --- | --- |
| 1 | C1-O2-C3-O4 0°; O2-C3-C5-C6 -177°; C3-C5-C6-C7 173° | 0.00 |
| 2 | C1-O2-C3-O4 0°; O2-C3-C5-C6 51°; C3-C5-C6-C7 125° | 1.06 |

## CN1CC[C@@H](Br)CC1=O

| conformer | shape | energy above the lowest (kcal/mol) |
| --- | --- | --- |
| 1 | differs in other angles | 0.00 |
| 2 | differs in other angles | 0.18 |
| 3 | differs in other angles | 3.56 |
| 4 | differs in other angles | 4.49 |